Vibrations of N#CC[C@@H](O)/C=C/c1ccc(C#N)cc1, C12H10N2O (calculated, gas phase, harmonic)

Frequencies (harmonic, cm-1): 26, 39, 49, 93, 94, 136, 147, 169, 240, 277, 307, 316, 364, 392, 402, 407, 454, 493, 526, 552, 566, 654, 690, 731, 745, 836, 844, 852, 876, 884, 918, 976, 992, 1003, 1010, 1038, 1094, 1127, 1137, 1198, 1220, 1227, 1236, 1254, 1291, 1318, 1330, 1347, 1361, 1381, 1420, 1446, 1467, 1547, 1605, 1657, 1706, 2280, 2302, 3019, 3075, 3127, 3140, 3161, 3184, 3197, 3211, 3214, 3836
Zero-point energy: 503.7 kJ/mol
Entropy at 298.15 K (vibrations below 60 cm^-1 counted as 60): 499.8 J/(mol K)
Rotational constants (GHz): 1.615, 0.223, 0.203